Reaction enthalpies from bond strengths (calculated, gas phase, 298.15 K, bond dissociation enthalpies in kJ/mol, machine-learned potential, ±2 kJ/mol):

N#CN1CC(C(=O)O)CC1=O + [H][H] (hydrogen) → C#N (hydrogen cyanide) + O=C1CC(C(=O)O)CN1; broken C-N in N#CN1CC(C(=O)O)CC1=O 482.8, H-H in [H][H] (hydrogen) 435.4; formed C-H in C#N (hydrogen cyanide) 528.3, N-H in O=C1CC(C(=O)O)CN1 451.9; ΔH 918.2 - 980.2 = -62.0 kJ/mol